## Computed torsional energies of C#C[C@@H](C)OC(C)=O (isolated molecules, the rest relaxed at each angle, atoms numbered as in the SMILES, hydrogens last, from a machine-learned potential, ±0.4 kJ/mol)

{"c3_o5_c6_c7_angle_degrees": 0, "energy_kj_per_mol": 35.9}
{"c3_o5_c6_c7_angle_degrees": 15, "energy_kj_per_mol": 37.7}
{"c3_o5_c6_c7_angle_degrees": 30, "energy_kj_per_mol": 44.2}
{"c3_o5_c6_c7_angle_degrees": 45, "energy_kj_per_mol": 48.5}
{"c3_o5_c6_c7_angle_degrees": 60, "energy_kj_per_mol": 43.3}
{"c3_o5_c6_c7_angle_degrees": 75, "energy_kj_per_mol": 50.5}
{"c3_o5_c6_c7_angle_degrees": 90, "energy_kj_per_mol": 54.2}
{"c3_o5_c6_c7_angle_degrees": 105, "energy_kj_per_mol": 51.1}
{"c3_o5_c6_c7_angle_degrees": 120, "energy_kj_per_mol": 36.7}
{"c3_o5_c6_c7_angle_degrees": 135, "energy_kj_per_mol": 22.5}
{"c3_o5_c6_c7_angle_degrees": 150, "energy_kj_per_mol": 10.4}
{"c3_o5_c6_c7_angle_degrees": 165, "energy_kj_per_mol": 2.4}
{"c3_o5_c6_c7_angle_degrees": 180, "energy_kj_per_mol": 0.0}
{"c3_o5_c6_c7_angle_degrees": 195, "energy_kj_per_mol": 2.7}
{"c3_o5_c6_c7_angle_degrees": 210, "energy_kj_per_mol": 10.9}
{"c3_o5_c6_c7_angle_degrees": 225, "energy_kj_per_mol": 18.8}
{"c3_o5_c6_c7_angle_degrees": 240, "energy_kj_per_mol": 30.2}
{"c3_o5_c6_c7_angle_degrees": 255, "energy_kj_per_mol": 50.4}
{"c3_o5_c6_c7_angle_degrees": 270, "energy_kj_per_mol": 54.7}
{"c3_o5_c6_c7_angle_degrees": 285, "energy_kj_per_mol": 54.0}
{"c3_o5_c6_c7_angle_degrees": 300, "energy_kj_per_mol": 49.0}
{"c3_o5_c6_c7_angle_degrees": 315, "energy_kj_per_mol": 42.5}
{"c3_o5_c6_c7_angle_degrees": 330, "energy_kj_per_mol": 38.0}
{"c3_o5_c6_c7_angle_degrees": 345, "energy_kj_per_mol": 35.9}